Relaxed molecules, calculated positions (Å). Atoms in no particular order

atom  x (Å)  y (Å)  z (Å)
H1    -3.12  0.75   -2.86
H2    -1.97  2.10   -3.02
H3    -0.23  -0.87  4.20
C4    0.53   -0.70  2.24
C5    -2.08  1.01   -3.03
H6    0.24   1.79   -2.09
H7    2.05   0.79   2.11
H8    -1.77  0.63   -4.01
H9    -0.83  -0.76  -0.32
O10   2.07   0.24   -0.99
H11   0.80   1.13   3.32
N12   0.17   -0.73  -0.20
H13   0.44   0.35   -3.10
H14   1.86   -1.41  0.72
C15   0.79   -1.40  0.93
O16   -1.32  0.42   -2.00
C17   0.05   0.71   -2.14
C18   0.99   0.72   2.33
C19   0.87   0.05   -1.05
H20   -0.38  -2.38  3.14
C21   -0.06  -1.35  3.24
H22   0.47   1.34   1.60
H23   0.44   -2.43  0.97

SMILES: C=C(C)CNC(=O)COC

---

atom  x (Å)  y (Å)  z (Å)
H1    2.07   1.60   -1.44
C2    -0.59  0.49   -0.32
H3    0.12   2.43   0.61
C4    0.30   0.19   -1.54
H5    1.18   1.02   0.82
H6    -0.18  0.03   -2.50
C7    0.47   1.50   0.16
C8    -1.02  -0.64  0.59
H9    -1.49  1.01   -0.64
H10   0.52   2.35   -1.86
O11   0.16   -1.34  1.01
H12   -1.54  -0.27  1.47
C13   -0.06  -2.37  1.83
H14   0.98   -0.64  -1.33
H15   -1.67  -1.34  0.08
C16   1.00   1.55   -1.29
H17   0.89   -2.84  2.10
O18   -1.14  -2.73  2.22

SMILES: O=COCC1CCC1

---

atom  x (Å)  y (Å)  z (Å)
H1    0.14   -1.19  1.85
H2    -2.18  1.68   0.01
C3    -1.54  2.12   0.78
O4    -0.15  -0.29  1.69
H5    1.19   -2.33  -0.28
H6    1.57   0.02   0.56
C7    0.49   0.16   0.50
H8    -1.80  3.18   0.85
H9    -1.73  1.63   1.73
P10   0.22   1.98   0.28
H11   -0.33  -4.42  -1.97
H12   0.99   -2.84  -3.18
O13   0.74   -0.19  -1.87
H14   -1.07  -0.38  -0.88
C15   1.02   2.59   1.81
H16   0.72   0.77   -1.92
C17   -0.01  -0.60  -0.73
H18   -1.37  -2.45  -2.86
Si19  -0.14  -2.98  -2.25
C20   0.17   -2.10  -0.61
H21   0.83   3.65   1.93
H22   2.10   2.45   1.74
H23   0.65   2.05   2.69
H24   -0.52  -2.50  0.13

SMILES: CP(C)[C@@H](O)[C@@H](O)C[SiH3]

---

atom  x (Å)  y (Å)  z (Å)
O1    -0.88  -1.61  0.72
H2    -1.40  2.24   -2.52
H3    -2.59  0.86   -2.68
H4    -0.60  -0.83  3.62
C5    0.30   0.98   -0.84
C6    0.72   0.63   0.39
H7    1.48   1.25   0.86
C8    -0.49  0.32   -3.16
H9    0.43   0.59   3.34
H10   0.39   0.82   -3.53
H11   -1.24  0.57   2.74
C12   -1.56  1.17   -2.56
H13   2.41   -1.01  2.20
H14   -1.16  -0.58  -1.24
C15   -0.36  -0.03  2.92
H16   -0.78  -0.56  -3.71
C17   -0.70  0.30   -1.66
C18   1.67   -1.66  1.75
H19   0.74   1.86   -1.29
H20   2.06   -2.10  0.84
H21   1.42   -2.46  2.45
P22   0.15   -0.76  1.35

SMILES: CP(C)(=O)/C=C\C1CC1

---

atom  x (Å)  y (Å)  z (Å)
H1    2.02   1.10   -2.43
H2    0.81   0.81   3.30
H3    -2.94  0.14   1.62
H4    4.13   0.39   0.62
H5    3.20   0.37   2.93
C6    -1.76  -0.71  0.05
C7    -1.89  -0.05  1.39
C8    2.25   0.86   -0.27
C9    2.56   0.57   2.09
C10   -0.63  -2.25  -1.44
C11   2.77   0.88   -1.65
C12   -1.42  -1.83  -2.50
C13   -0.80  -1.70  -0.17
C14   -1.12  1.29   1.45
H15   -1.29  1.76   2.42
C16   0.35   1.10   1.23
C17   -2.39  -0.85  -2.28
H18   -1.29  -2.26  -3.48
H19   -0.17  -2.02  0.65
C20   0.89   1.12   -0.06
H21   0.25   1.32   -0.91
H22   -3.02  -0.53  -3.10
O23   3.92   0.66   -1.95
C24   1.21   0.83   2.29
H25   -1.50  -0.71  2.17
H26   -3.31  0.46   -0.86
H27   0.13   -3.01  -1.59
H28   -1.52  1.96   0.69
C29   -2.55  -0.30  -1.02
C30   3.09   0.59   0.81

SMILES: O=Cc1cccc(CCc2ccccc2)c1

---

atom  x (Å)  y (Å)  z (Å)
H1    1.50   -0.82  -0.93
O2    0.96   -0.15  2.24
C3    -2.29  0.08   -1.37
C4    -0.95  0.07   -1.35
C5    -3.05  0.04   -0.17
H6    0.03   -0.14  2.00
O7    3.11   -0.08  1.28
N8    -3.66  0.00   0.82
O9    -0.27  0.01   -0.20
H10   1.49   0.95   -0.80
H11   -2.81  0.12   -2.31
C12   1.17   0.03   -0.31
B13   1.76   -0.07  1.15
H14   -0.37  0.10   -2.26
H15   3.39   -0.14  2.20

SMILES: N#C/C=C\OCB(O)O